Geometry and vibrations (computed, gas phase, Å, at the energy minimum)

O=C[C@@H]1NCC[C@@H]2CSCN[C@H]21, C8H14N2OS

26
O=C[C@@H]1NCC[C@@H]2CSCN[C@H]21 C8H14N2OS
O 2.943 1.018 1.579
C 2.392 1.298 0.542
C 0.884 1.270 0.401
N 0.281 1.519 1.692
C -1.150 1.270 1.732
C -1.551 -0.098 1.191
C -1.019 -0.278 -0.227
C -1.394 -1.643 -0.789
S -0.842 -1.872 -2.496
C 0.905 -1.453 -2.188
N 1.117 -0.172 -1.557
C 0.499 -0.079 -0.236
H 2.969 1.546 -0.359
H 0.584 2.066 -0.294
H 0.780 0.990 2.396
H -1.644 2.045 1.137
H -1.486 1.396 2.760
H -1.144 -0.882 1.837
H -2.639 -0.204 1.197
H -1.462 0.492 -0.870
H -2.476 -1.771 -0.795
H -0.968 -2.434 -0.166
H 1.397 -1.479 -3.157
H 1.343 -2.227 -1.556
H 0.734 0.554 -2.154
H 0.946 -0.870 0.381

Harmonic vibrations (cm^-1): 57, 81, 120, 164, 214, 252, 283, 313, 323, 358, 391, 412, 452, 479, 534, 594, 691, 713, 756, 771, 787, 860, 864, 886, 910, 957, 961, 1000, 1050, 1063, 1088, 1120, 1133, 1140, 1151, 1181, 1201, 1210, 1233, 1260, 1286, 1304, 1317, 1337, 1350, 1357, 1366, 1386, 1394, 1397, 1418, 1468, 1477, 1484, 1497, 1498, 1505, 1773, 2984, 2993, 3002, 3008, 3014, 3020, 3030, 3057, 3066, 3096, 3098, 3127, 3489, 3533
Zero-point energy: 587 kJ/mol
Entropy at 298.15 K (vibrations below 60 cm^-1 counted as 60): 432.2 J/(mol K)
Rotational constants (GHz): 1.342, 0.615, 0.453

O=C[C@@H]1NCC[C@H]2CSCN[C@H]21, C8H14N2OS

26
O=C[C@@H]1NCC[C@H]2CSCN[C@H]21 C8H14N2OS
O -3.192 0.931 -1.301
C -1.999 0.922 -1.473
C -0.997 0.697 -0.362
N -0.450 2.001 0.003
C 0.526 1.890 1.086
C 1.701 1.044 0.622
C 1.262 -0.344 0.145
C 0.877 -1.251 1.311
S 0.427 -2.914 0.760
C -0.870 -2.376 -0.402
N -0.436 -1.431 -1.403
C 0.132 -0.187 -0.884
H -1.559 1.131 -2.464
H -1.529 0.219 0.471
H -1.209 2.606 0.292
H 0.866 2.892 1.342
H 0.082 1.451 1.991
H 2.429 0.946 1.429
H 2.190 1.565 -0.204
H 2.103 -0.824 -0.364
H 1.726 -1.370 1.983
H 0.052 -0.839 1.894
H -1.691 -1.949 0.171
H -1.234 -3.277 -0.890
H 0.241 -1.880 -2.007
H 0.549 0.345 -1.745

Harmonic vibrations (cm^-1): 46, 90, 130, 163, 217, 240, 295, 321, 338, 356, 392, 431, 462, 496, 543, 609, 634, 694, 769, 778, 815, 865, 875, 884, 940, 950, 968, 1010, 1031, 1047, 1091, 1116, 1125, 1150, 1165, 1177, 1192, 1232, 1237, 1267, 1273, 1292, 1311, 1328, 1343, 1370, 1379, 1390, 1403, 1414, 1426, 1474, 1480, 1484, 1492, 1513, 1517, 1784, 2947, 2964, 2990, 3028, 3036, 3043, 3050, 3072, 3084, 3090, 3103, 3133, 3519, 3531
Zero-point energy: 589 kJ/mol
Entropy at 298.15 K (vibrations below 60 cm^-1 counted as 60): 429.1 J/(mol K)
Rotational constants (GHz): 1.124, 0.738, 0.508

CC(=O)NC/C=C/c1cccc(F)c1, C11H12FNO

26
CC(=O)NC/C=C/c1cccc(F)c1 C11H12FNO
C 3.172 3.464 -0.002
C 1.708 3.181 0.224
O 1.152 3.450 1.274
N 1.043 2.622 -0.824
C -0.336 2.190 -0.678
C -0.439 0.833 -0.054
C -1.023 -0.209 -0.654
C -1.153 -1.564 -0.104
C -0.867 -1.871 1.232
C -0.987 -3.171 1.699
C -1.398 -4.199 0.854
C -1.686 -3.878 -0.458
F -2.088 -4.851 -1.293
C -1.576 -2.591 -0.951
H 3.748 2.916 0.740
H 3.513 3.190 -0.998
H 3.347 4.525 0.158
H 1.579 2.262 -1.592
H -0.828 2.930 -0.049
H -0.810 2.197 -1.659
H 0.009 0.738 0.928
H -1.438 -0.067 -1.647
H -0.562 -1.089 1.912
H -0.766 -3.391 2.733
H -1.501 -5.218 1.196
H -1.814 -2.398 -1.988

Harmonic vibrations (cm^-1): 16, 26, 42, 53, 84, 116, 144, 235, 241, 275, 297, 344, 412, 442, 450, 462, 508, 522, 595, 619, 634, 656, 697, 769, 795, 833, 863, 895, 906, 956, 987, 993, 1001, 1017, 1028, 1059, 1090, 1101, 1138, 1166, 1188, 1252, 1279, 1296, 1309, 1322, 1341, 1354, 1391, 1407, 1471, 1475, 1481, 1494, 1530, 1546, 1636, 1659, 1708, 1746, 3058, 3066, 3119, 3136, 3144, 3148, 3170, 3193, 3199, 3208, 3222, 3654
Zero-point energy: 548 kJ/mol
Entropy at 298.15 K (vibrations below 60 cm^-1 counted as 60): 495.3 J/(mol K)
Rotational constants (GHz): 1.892, 0.226, 0.215

CC(=O)NC/C=C\c1cccc(F)c1, C11H12FNO

26
CC(=O)NC/C=C\c1cccc(F)c1 C11H12FNO
C -1.144 2.315 -4.013
C -1.037 1.018 -3.250
O -1.115 -0.067 -3.800
N -0.874 1.135 -1.905
C -0.712 -0.038 -1.066
C 0.713 -0.509 -1.053
C 1.436 -0.855 0.019
C 0.971 -0.915 1.414
C -0.280 -1.430 1.767
C -0.681 -1.469 3.098
C 0.156 -1.002 4.105
C 1.398 -0.513 3.740
F 2.224 -0.068 4.701
C 1.824 -0.467 2.428
H -2.128 2.360 -4.474
H -1.003 3.193 -3.386
H -0.404 2.313 -4.809
H -0.696 2.041 -1.514
H -1.058 0.207 -0.065
H -1.361 -0.811 -1.478
H 1.190 -0.526 -2.026
H 2.480 -1.101 -0.136
H -0.926 -1.834 1.002
H -1.648 -1.875 3.356
H -0.130 -1.023 5.146
H 2.806 -0.077 2.199

Harmonic vibrations (cm^-1): 19, 29, 46, 64, 70, 108, 174, 215, 250, 288, 323, 402, 412, 420, 452, 469, 518, 532, 578, 627, 654, 682, 703, 751, 766, 808, 873, 897, 916, 939, 986, 993, 1003, 1017, 1020, 1057, 1074, 1103, 1124, 1161, 1178, 1236, 1274, 1286, 1317, 1322, 1338, 1373, 1406, 1428, 1471, 1477, 1480, 1495, 1527, 1552, 1632, 1659, 1696, 1747, 3058, 3065, 3124, 3143, 3149, 3152, 3175, 3192, 3201, 3207, 3221, 3664
Zero-point energy: 549 kJ/mol
Entropy at 298.15 K (vibrations below 60 cm^-1 counted as 60): 493.3 J/(mol K)
Rotational constants (GHz): 1.928, 0.242, 0.236

CP(C)[C@@H]1NCC[C@H]1Sc1nnc(Br)c(CS(N)(=O)=O)n1, C10H17BrN5O2PS2

38
CP(C)[C@@H]1NCC[C@H]1Sc1nnc(Br)c(CS(N)(=O)=O)n1 C10H17BrN5O2PS2
C 2.930 -2.465 -1.546
P 1.182 -2.683 -2.050
C 1.231 -1.828 -3.679
C 0.436 -1.313 -1.044
N 0.472 -1.699 0.371
C -0.836 -2.312 0.632
C -1.838 -1.448 -0.134
C -1.063 -1.114 -1.417
S -1.521 0.439 -2.227
C -1.099 1.677 -1.076
N -1.571 2.888 -1.418
N -1.300 3.907 -0.621
C -0.602 3.693 0.482
Br -0.293 5.207 1.553
C -0.110 2.426 0.818
C 0.693 2.141 2.044
S -0.277 1.360 3.326
N -1.540 2.386 3.496
O 0.525 1.393 4.502
O -0.801 0.142 2.799
N -0.361 1.407 0.007
H 3.564 -3.137 -2.122
H 3.268 -1.438 -1.699
H 3.019 -2.719 -0.491
H 1.698 -0.844 -3.608
H 1.797 -2.437 -4.384
H 0.224 -1.710 -4.080
H 1.017 -0.403 -1.197
H 0.494 -0.845 0.916
H -0.831 -3.332 0.245
H -1.027 -2.341 1.702
H -2.782 -1.945 -0.352
H -2.040 -0.543 0.437
H -1.345 -1.825 -2.200
H 1.483 1.424 1.824
H 1.117 3.041 2.479
H -2.424 1.915 3.372
H -1.487 2.934 4.341

Harmonic vibrations (cm^-1): 22, 32, 42, 56, 58, 61, 75, 80, 101, 146, 148, 179, 179, 194, 206, 214, 217, 230, 249, 279, 288, 292, 317, 321, 330, 369, 408, 416, 433, 470, 490, 506, 522, 546, 574, 604, 648, 664, 687, 732, 738, 746, 764, 803, 816, 827, 873, 878, 889, 901, 927, 936, 949, 959, 964, 971, 990, 1043, 1052, 1069, 1084, 1108, 1121, 1158, 1161, 1186, 1204, 1209, 1237, 1276, 1287, 1299, 1303, 1313, 1318, 1331, 1346, 1361, 1380, 1421, 1448, 1464, 1464, 1466, 1477, 1481, 1490, 1504, 1529, 1533, 1592, 3021, 3023, 3023, 3053, 3062, 3068, 3084, 3108, 3111, 3121, 3122, 3136, 3139, 3161, 3510, 3542, 3658
Zero-point energy: 753 kJ/mol
Entropy at 298.15 K (vibrations below 60 cm^-1 counted as 60): 673.8 J/(mol K)
Rotational constants (GHz): 0.321, 0.123, 0.104

NCC[C@@H](F)C1CCC1, C7H14FN

23
NCC[C@@H](F)C1CCC1 C7H14FN
N -0.597 -2.457 -2.269
C -1.567 -1.507 -1.720
C -1.112 -0.995 -0.362
C 0.239 -0.318 -0.397
F 0.204 0.690 -1.375
C 0.623 0.299 0.923
C 1.874 1.202 0.996
C 1.104 2.101 1.989
C -0.211 1.482 1.465
H -1.018 -2.985 -3.021
H 0.183 -1.960 -2.680
H -1.752 -0.655 -2.380
H -2.513 -2.031 -1.594
H -1.850 -0.290 0.028
H -1.044 -1.834 0.334
H 1.011 -1.021 -0.720
H 0.685 -0.498 1.667
H 2.030 1.710 0.046
H 2.807 0.753 1.327
H 1.295 1.804 3.019
H 1.228 3.177 1.900
H -0.619 2.066 0.641
H -0.999 1.266 2.183

Harmonic vibrations (cm^-1): 46, 75, 122, 124, 179, 229, 254, 277, 345, 451, 520, 576, 674, 759, 787, 823, 865, 906, 912, 933, 941, 966, 991, 1036, 1045, 1101, 1124, 1145, 1160, 1192, 1212, 1250, 1256, 1261, 1264, 1276, 1285, 1333, 1361, 1379, 1396, 1426, 1428, 1472, 1484, 1492, 1514, 1520, 1666, 3022, 3038, 3052, 3059, 3066, 3067, 3072, 3085, 3095, 3118, 3126, 3138, 3509, 3592
Zero-point energy: 544 kJ/mol
Entropy at 298.15 K (vibrations below 60 cm^-1 counted as 60): 408.6 J/(mol K)
Rotational constants (GHz): 4.058, 0.799, 0.765